Geometry, computed (isolated molecules, Å, at the energy minimum)

18
C4H8O3S3
H 0.362 -0.627 -1.466
H -2.299 -0.411 2.096
H -2.464 2.334 0.010
S 1.894 -0.172 0.353
H 2.070 -0.452 -2.015
H 0.537 -2.115 0.373
S -1.072 1.754 -1.818
C 1.603 -1.938 0.501
C 1.286 -0.059 -1.367
C -1.539 1.762 -0.078
H 2.188 -2.466 -0.250
H 1.925 -2.231 1.497
O 0.903 0.495 1.233
O -1.595 -0.670 -0.055
O -2.224 0.488 1.755
C -1.763 0.384 0.500
H -0.769 2.257 0.511
S 0.956 1.667 -1.781
SMILES: C[S@](=O)CSSCC(=O)O